**Electron affinities of radicals (calculated, gas phase, 298.15 K, from a machine-learned potential, ±2 kJ/mol)**

radical	anion	electron affinity (kJ/mol)
CC([N]N)c1cscn1	CC([N-]N)c1cscn1	37.7
CC(N[NH])c1cscn1	CC(N[NH-])c1cscn1	30.6
[CH2]C(=O)OCOC(C)=O	[CH2-]C(=O)OCOC(C)=O	204.0
[S]c1ccc(Br)o1	[S-]c1ccc(Br)o1	229.9
C=Cc1ccnc([NH])n1	C=Cc1ccnc([NH-])n1	238.1